Geometry (computed, gas phase, Å, at the energy minimum):

18
C7H9FO
C -1.381 3.032 1.079
O 1.257 -2.038 -1.286
H 0.527 -0.312 -2.272
C 0.818 0.331 0.548
H -2.036 3.819 0.800
H 1.097 1.461 2.360
C 0.284 -1.016 -1.482
H 0.011 -2.690 -2.884
H 1.319 1.044 -0.109
H 1.551 -0.416 0.852
C 0.270 1.057 1.777
F -0.842 -1.338 0.575
H -1.057 0.326 -0.520
C -0.263 -0.371 -0.242
H -0.643 -2.981 -1.184
C -0.638 2.145 1.416
H -0.256 0.346 2.414
C -0.016 -2.398 -1.842
SMILES: C#CCC[C@H](F)[C@@H]1CO1

24
C9H12FNO
H 1.305 -1.820 -0.377
C 0.918 -1.902 1.735
H -2.887 -0.070 -1.820
C -1.009 0.930 -1.478
O 1.128 -0.080 -2.006
C 0.012 0.707 1.461
H 1.151 2.389 -1.840
F -1.370 -1.228 -2.445
H -0.321 1.730 1.354
N 1.080 1.982 -0.915
C 0.452 -1.214 2.848
C 0.439 0.695 -1.027
C -1.871 -0.307 -1.511
H -1.471 1.635 -0.787
H 0.521 -0.739 -2.356
H -0.989 1.394 -2.466
H -1.886 -0.814 -0.548
C 0.929 -1.289 0.485
H 1.280 -2.915 1.837
C 0.475 0.018 0.337
H 0.445 -1.691 3.818
H -0.356 0.641 3.570
C 0.000 0.095 2.707
H 2.026 1.852 -0.577
SMILES: N[C@](O)(CCF)c1ccccc1

47
C14H24BN5O3
H -1.017 5.670 0.327
H -2.538 2.135 -1.142
H 1.313 -3.327 0.776
C -0.571 5.033 -0.434
C 2.200 -1.772 -1.176
H -0.607 0.139 1.472
N -2.999 2.095 1.956
H -1.284 4.937 -1.253
B 1.060 -4.059 -1.824
C -1.845 2.800 1.968
H -0.539 -4.045 -0.860
O 0.054 -4.731 -1.208
N -0.207 -2.021 -1.124
H -1.215 -1.772 2.814
C -0.595 -1.943 1.935
C -1.458 2.952 0.654
C 1.010 -2.477 -1.867
H 2.164 -0.425 0.543
H 1.418 3.316 -1.194
N 0.806 -1.984 2.344
H -0.879 -1.642 -1.783
H -0.124 2.741 -1.820
H 2.007 -5.677 -2.300
O -0.528 0.479 -2.069
H -1.805 -0.779 0.571
C 0.107 0.404 -1.027
H 0.922 -2.649 3.097
C 0.484 2.823 -0.921
H 0.961 -2.143 -2.908
H 1.136 1.344 0.439
H -1.392 3.133 2.887
H 2.668 -2.510 1.563
C -0.782 -0.805 0.950
N -3.400 1.767 0.717
C -0.239 3.657 0.140
C -2.468 2.285 -0.077
H -0.914 -2.887 1.472
O 2.104 -4.727 -2.391
H -3.557 1.813 2.739
H 2.533 -0.918 -1.766
C 0.180 -0.920 -0.241
H 0.445 3.793 0.985
C 1.621 -1.286 0.152
C 1.643 -2.375 1.217
H 3.056 -2.433 -1.039
H 0.324 5.525 -0.815
N 0.744 1.469 -0.478
SMILES: C[C@H](CNC(=O)[C@]12CCNC[C@H]1C[C@@H](B(O)O)N2)c1cn[nH]c1

20
C7H9BO3
H 3.601 1.665 -0.458
C 0.628 -0.702 -1.170
H 3.741 0.031 -2.321
H -1.326 -1.552 0.583
H 1.829 -1.477 -2.761
H -2.033 -0.379 -0.523
H -0.193 -1.369 -1.378
C 1.635 1.071 0.125
H 1.558 1.777 0.939
H -1.642 1.231 2.349
H -4.487 -0.550 2.262
B -2.726 -0.142 1.572
O -3.891 -0.839 1.568
O -0.518 0.360 0.695
C 0.560 0.218 -0.129
O -2.510 0.838 2.484
C 2.772 1.001 -0.662
C 2.853 0.084 -1.709
C 1.781 -0.760 -1.954
C -1.634 -0.506 0.488
SMILES: OB(O)COc1ccccc1

13
C4H5N3O
N -1.304 0.655 2.334
C -0.122 -0.667 0.377
H -0.663 1.965 -0.508
C -0.786 0.030 1.512
C 0.820 -1.670 0.903
N 1.608 -2.417 1.294
N -0.341 1.216 -1.106
H 0.026 1.626 -1.951
H 1.339 0.927 0.215
C 0.652 0.391 -0.441
H -1.393 -0.598 -1.010
O -1.062 -1.306 -0.432
H 1.227 -0.152 -1.189
SMILES: N#CC(O)(C#N)CN